Relaxed molecules, computed positions (bohr). Atoms in the order of the SMILES, hydrogens last

18
C7H9FO
C -4.751 4.022 -1.223
C -3.312 2.191 -0.230
C -0.985 1.390 -1.439
C 0.637 -0.418 -0.666
C 3.023 -0.980 -2.104
C 0.123 -1.941 1.638
O -1.976 -2.612 2.285
C 2.354 -2.808 3.229
F 4.210 -0.976 3.382
H -6.481 4.618 -0.319
H -4.228 4.949 -2.968
H -3.884 1.259 1.492
H -0.479 2.427 -3.137
H 4.697 -0.509 -1.007
H 3.138 -2.981 -2.593
H 3.059 0.098 -3.853
H 3.183 -4.504 2.396
H 1.670 -3.223 5.119

SMILES: C=C/C=C(/C)C(=O)CF

32
C16H15Cl
C -2.190 -3.273 9.526
C -1.170 -2.561 6.974
C -0.077 -0.203 6.550
C 0.900 0.444 4.199
C 0.810 -1.256 2.185
C 1.763 -0.606 -0.369
C 3.784 1.343 -0.771
C 1.115 1.941 -1.530
C 0.349 2.120 -4.215
C -1.648 3.704 -4.894
C -2.455 3.897 -7.386
C -1.248 2.481 -9.231
Cl -2.237 2.694 -12.345
C 0.745 0.891 -8.615
C 1.531 0.722 -6.117
C -0.281 -3.617 2.608
C -1.257 -4.256 4.960
H -2.601 -1.603 10.652
H -0.830 -4.417 10.571
H -3.920 -4.374 9.351
H 0.005 1.152 8.079
H 1.722 2.300 3.947
H 1.752 -2.163 -1.695
H 5.135 1.018 -2.264
H 4.535 2.279 0.880
H 0.096 3.197 -0.276
H -2.589 4.804 -3.450
H -4.003 5.126 -7.892
H 1.665 -0.196 -10.076
H 3.087 -0.526 -5.661
H -0.384 -4.962 1.069
H -2.105 -6.098 5.229

SMILES: Cc1ccc([C@@H]2C[C@H]2c2ccc(Cl)cc2)cc1

23
C9H11BO2
C -4.758 2.263 -3.673
C -4.288 1.128 -1.462
C -6.400 0.502 0.330
C -1.682 0.475 -0.676
C -1.036 0.330 1.883
C 1.416 -0.247 2.623
C 3.305 -0.730 0.843
B 6.047 -1.397 1.675
O 7.793 -1.882 -0.171
O 6.572 -1.467 4.204
C 2.642 -0.619 -1.717
C 0.200 -0.036 -2.463
H -6.674 2.700 -4.235
H -3.260 2.807 -4.950
H -8.221 0.851 -0.556
H -6.312 -1.472 0.913
H -6.295 1.651 2.037
H -2.449 0.693 3.310
H 1.874 -0.330 4.613
H 9.453 -2.286 0.424
H 8.278 -1.889 4.629
H 4.063 -1.018 -3.131
H -0.271 -0.017 -4.451

SMILES: C=C(C)c1ccc(B(O)O)cc1

26
C11H9F3O3
O -5.932 -0.053 3.885
C -4.189 -1.455 3.563
O -4.294 -3.583 2.173
C -1.781 -4.640 1.964
C 0.043 -2.478 2.560
C 0.651 -0.799 0.339
C -0.980 -0.521 -1.708
C -0.368 1.082 -3.701
C 1.884 2.417 -3.650
C 2.619 4.131 -5.783
F 0.838 4.274 -7.561
F 4.747 3.343 -6.914
F 3.066 6.489 -4.972
C 3.529 2.169 -1.610
C 2.903 0.573 0.368
C -1.531 -1.108 4.575
O -0.932 1.420 4.988
H -1.608 -6.175 3.325
H -1.585 -5.382 0.061
H 1.793 -3.208 3.358
H -2.753 -1.537 -1.770
H -1.642 1.287 -5.280
H 5.278 3.222 -1.574
H 4.169 0.396 1.964
H -1.415 -2.196 6.338
H -2.511 2.330 5.063

SMILES: O=C1OC[C@@H](c2ccc(C(F)(F)F)cc2)[C@H]1O

19
C5H10O4
C 1.695 -5.819 -1.786
O -0.043 -4.430 -0.296
C -1.305 -2.577 -1.679
O 0.310 -0.634 -2.505
C 1.300 0.812 -0.522
C -0.591 2.692 0.528
O -2.766 2.888 -0.095
O 0.522 4.125 2.296
C -1.102 5.968 3.433
H 3.178 -4.602 -2.537
H 2.525 -7.244 -0.564
H 0.727 -6.744 -3.357
H -2.115 -3.360 -3.406
H -2.777 -1.837 -0.447
H 1.972 -0.369 1.032
H 2.908 1.863 -1.255
H 0.043 6.916 4.842
H -1.761 7.301 2.017
H -2.719 5.051 4.304

SMILES: COCOCC(=O)OC

18
C7H8O2S
O -1.969 -2.994 -3.815
C -3.578 -2.550 -1.876
C -2.945 -2.741 0.554
O -0.554 -3.559 1.193
C 0.818 -1.776 2.689
C 1.604 0.484 1.200
C 0.537 2.836 1.191
C 1.668 4.493 -0.594
C 3.566 3.355 -1.920
S 3.996 0.287 -0.996
H -0.345 -3.380 -3.081
H -5.462 -2.051 -2.464
H -4.256 -2.364 2.075
H -0.341 -1.166 4.288
H 2.439 -2.813 3.408
H -1.012 3.349 2.416
H 1.099 6.430 -0.888
H 4.739 4.160 -3.375

SMILES: O/C=C\OCc1cccs1

16
C7H5BrN2S
Br -2.437 -6.687 5.274
C -0.839 -4.163 3.428
C -1.776 -2.435 1.741
C 0.385 -1.048 0.982
C 0.503 1.038 -0.799
C -1.451 2.110 -2.119
C -0.654 4.126 -3.695
C 1.889 4.541 -3.538
S 3.326 2.497 -1.486
N 2.470 -1.879 2.127
N 1.674 -3.781 3.612
H -3.706 -2.216 1.155
H -3.383 1.473 -1.961
H -1.903 5.214 -4.884
H 2.991 5.941 -4.519
H 2.912 -4.734 4.684

SMILES: Brc1cc(-c2cccs2)n[nH]1

29
C10H17OP
C -3.894 0.718 5.669
P -4.350 1.917 2.452
C -4.905 -1.096 0.805
C -1.027 2.569 1.509
C -0.864 3.815 -1.113
C 1.533 2.719 -2.316
C 1.558 -0.024 -1.407
C 3.993 -1.435 -1.671
C 3.955 -4.256 -1.921
C 4.634 -2.642 -4.162
C 0.646 0.242 1.317
O 1.225 -1.136 3.044
H -5.699 0.003 6.359
H -2.476 -0.772 5.745
H -3.317 2.266 6.899
H -4.820 -0.820 -1.234
H -6.807 -1.736 1.265
H -3.561 -2.556 1.361
H -0.251 3.787 2.984
H -2.505 3.282 -2.252
H -0.852 5.867 -0.998
H 1.556 2.881 -4.366
H 3.206 3.685 -1.583
H 0.057 -1.053 -2.410
H 5.554 -0.645 -0.610
H 2.129 -5.167 -1.920
H 5.440 -5.315 -1.014
H 3.262 -2.475 -5.665
H 6.578 -2.620 -4.773

SMILES: CP(C)[C@@H]1CC[C@@H](C2CC2)C1=O